Bond strengths (computed, isolated molecules, 298.15 K, from a machine-learned potential, ±0.6 kcal/mol)

CC(=O)OCC(=O)C=CCC(C)C:

bond: radicals formed | bond dissociation enthalpy (kcal/mol)
C-H: CC(=O)OCC(=O)[C]=CCC(C)C + hydrogen atom ([H]) | 107.9
C-H: CC(=O)OCC(=O)C=[C]CC(C)C + hydrogen atom ([H]) | 107.6
C-C: [CH]=CC(=O)COC(C)=O + [CH2]C(C)C | 102.0
C-H: [CH2]C(C)CC=CC(=O)COC(C)=O + hydrogen atom ([H]) | 101.8
C-O: acetyl radical (C[C]=O) + CC(C)CC=CC(=O)C[O] | 99.3
C-H: [CH2]C(=O)OCC(=O)C=CCC(C)C + hydrogen atom ([H]) | 98.8
C-C: CC(=O)OC[C]=O + [CH]=CCC(C)C | 97.8
C-H: C[C](C)CC=CC(=O)COC(C)=O + hydrogen atom ([H]) | 97.2
C-C: methyl radical ([CH3]) + CC(C)CC=CC(=O)CO[C]=O | 96.0
C-H: CC(=O)O[CH]C(=O)C=CCC(C)C + hydrogen atom ([H]) | 89.9
C-C: C[CH]CC=CC(=O)COC(C)=O + methyl radical ([CH3]) | 89.1
C-H: CC(=O)OCC(=O)C=C[CH]C(C)C + hydrogen atom ([H]) | 82.9
C-O: CC([O])=O + [CH2]C(=O)C=CCC(C)C | 81.8
C-C: [CH2]OC(C)=O + CC(C)CC=C[C]=O | 81.1
C-C: [CH2]C=CC(=O)COC(C)=O + isopropyl radical (C[CH]C) | 71.7

CC(=O)OCC(=O)C=CCC(F)(F)F:

C-F: CC(=O)OCC(=O)C=CC[C](F)F + fluorine atom ([F]) | 127.5
C-H: CC(=O)OCC(=O)C=[C]CC(F)(F)F + hydrogen atom ([H]) | 108.9
C-H: CC(=O)OCC(=O)[C]=CCC(F)(F)F + hydrogen atom ([H]) | 108.5
C-C: [CH]=CC(=O)COC(C)=O + [CH2]C(F)(F)F | 102.7
C-O: acetyl radical (C[C]=O) + [O]CC(=O)C=CCC(F)(F)F | 99.4
C-H: [CH2]C(=O)OCC(=O)C=CCC(F)(F)F + hydrogen atom ([H]) | 98.9
C-C: CC(=O)OC[C]=O + [CH]=CCC(F)(F)F | 96.5
C-C: methyl radical ([CH3]) + O=[C]OCC(=O)C=CCC(F)(F)F | 96.4
C-H: CC(=O)O[CH]C(=O)C=CCC(F)(F)F + hydrogen atom ([H]) | 89.0
C-H: CC(=O)OCC(=O)C=C[CH]C(F)(F)F + hydrogen atom ([H]) | 86.5
C-C: [CH2]C=CC(=O)COC(C)=O + F[C](F)F | 82.8
C-C: [CH2]OC(C)=O + O=[C]C=CCC(F)(F)F | 81.5
C-O: CC([O])=O + [CH2]C(=O)C=CCC(F)(F)F | 80.7

CC(=O)OCC(=O)C=CCC(N)=O:

N-H: CC(=O)OCC(=O)C=CCC([NH])=O + hydrogen atom ([H]) | 114.4
C-H: CC(=O)OCC(=O)[C]=CCC(N)=O + hydrogen atom ([H]) | 108.1
C-H: CC(=O)OCC(=O)C=[C]CC(N)=O + hydrogen atom ([H]) | 107.4
C-N: CC(=O)OCC(=O)C=CC[C]=O + amino radical ([NH2]) | 101.2
C-O: acetyl radical (C[C]=O) + NC(=O)CC=CC(=O)C[O] | 100.3
C-C: [CH]=CC(=O)COC(C)=O + [CH2]C(N)=O | 99.4
C-C: CC(=O)OC[C]=O + [CH]=CCC(N)=O | 99.2
C-H: [CH2]C(=O)OCC(=O)C=CCC(N)=O + hydrogen atom ([H]) | 98.8
C-C: methyl radical ([CH3]) + NC(=O)CC=CC(=O)CO[C]=O | 96.4
C-H: CC(=O)O[CH]C(=O)C=CCC(N)=O + hydrogen atom ([H]) | 89.2
C-C: [CH2]OC(C)=O + NC(=O)CC=C[C]=O | 83.5
C-H: CC(=O)OCC(=O)C=C[CH]C(N)=O + hydrogen atom ([H]) | 82.5
C-O: CC([O])=O + [CH2]C(=O)C=CCC(N)=O | 80.9
C-C: [CH2]C=CC(=O)COC(C)=O + N[C]=O | 71.9

CC(=O)OCC(=O)C=CCC1CC1:

C-H: CC(=O)OCC(=O)C=CCC1[CH]C1 + hydrogen atom ([H]) | 109.1
C-H: CC(=O)OCC(=O)[C]=CCC1CC1 + hydrogen atom ([H]) | 109.0
C-H: CC(=O)OCC(=O)C=[C]CC1CC1 + hydrogen atom ([H]) | 106.8
C-H: CC(=O)OCC(=O)C=CC[C]1CC1 + hydrogen atom ([H]) | 106.3
C-O: acetyl radical (C[C]=O) + [O]CC(=O)C=CCC1CC1 | 98.9
C-H: [CH2]C(=O)OCC(=O)C=CCC1CC1 + hydrogen atom ([H]) | 98.8
C-C: [CH]=CC(=O)COC(C)=O + [CH2]C1CC1 | 98.6
C-C: CC(=O)OC[C]=O + [CH]=CCC1CC1 | 97.6
C-C: methyl radical ([CH3]) + O=[C]OCC(=O)C=CCC1CC1 | 95.9
C-H: CC(=O)O[CH]C(=O)C=CCC1CC1 + hydrogen atom ([H]) | 90.1
C-C: [CH2]C=CC(=O)COC(C)=O + [CH]1CC1 | 81.9
C-O: CC([O])=O + [CH2]C(=O)C=CCC1CC1 | 81.0
C-C: [CH2]OC(C)=O + O=[C]C=CCC1CC1 | 80.8
C-H: CC(=O)OCC(=O)C=C[CH]C1CC1 + hydrogen atom ([H]) | 79.9